## Reaction energies, calculated (gas phase, 298.15 K, machine-learned potential, ±0.6 kcal/mol)

| reaction | type | ΔH (kcal/mol) |
| --- | --- | --- |
| CC(=O)OCC=CCN + hydrogen bromide (Br) -> CC(=O)OCCC(Br)CN | addition of hydrogen bromide to the C=C bond | -19.6 |
| CC(=O)OCC=CCN + 1,3-butadiene (C=CC=C) -> CC(=O)OCC1CC=CCC1CN | Diels-Alder reaction with 1,3-butadiene | -40.2 |
| CC(=O)OCC=CCN + water (O) -> CC(=O)OCC(O)CCN | addition of water to the C=C bond | -13.0 |
| CC(=O)OCC=CCN + hydrogen ([H][H]) -> CC(=O)OCCCCN | hydrogenation of the C=C bond | -29.3 |